# Electron affinities of radicals (computed, isolated molecules, 298.15 K, ±0.03 eV)

radical: anion; electron affinity (eV)
[CH2]C(=O)Nc1cc2cccc(SC)c2[nH]1: [CH2-]C(=O)Nc1cc2cccc(SC)c2[nH]1; 2.425
CSc1cccc2cc([N]C(C)=O)[nH]c12: CSc1cccc2cc([N-]C(C)=O)[nH]c12; 2.743
CSc1cccc2c1[N]C(NC(C)=O)=C2: CSc1cccc2cc(NC(C)=O)[n-]c12; 2.803